## Bond dissociation enthalpies of O=[N+]([O-])C1COCO1, calculated (isolated molecules, 298.15 K, ±1.9 kJ/mol)

bond: radicals formed | bond dissociation enthalpy (kJ/mol)
- C-H: O=[N+]([O-])C1CO[CH]O1 + hydrogen atom, [H] | 400.7
- C-H: O=[N+]([O-])C1[CH]OCO1 + hydrogen atom, [H] | 396.6
- C-H: O=[N+]([O-])[C]1COCO1 + hydrogen atom, [H] | 394.2
- C-N: O=[N+][O-] + [CH]1COCO1 | 245.6